Calculated reaction enthalpies from bond strengths (gas phase, 298.15 K, bond dissociation enthalpies in kJ/mol, from a machine-learned potential, ±2 kJ/mol):

CC(=O)c1ccc(Br)nc1 + O → CO + O=Cc1ccc(Br)nc1: ΔH 90.2 kJ/mol
  broken: C-C in CC(=O)c1ccc(Br)nc1 360.2, O-H in O 496.4
  formed: C-O in CO 384.1, C-H in O=Cc1ccc(Br)nc1 382.3

CC(=O)c1ccnc(CO)n1 + S → OCS + CC(=O)c1ccncn1: ΔH 38.6 kJ/mol
  broken: C-C in CC(=O)c1ccnc(CO)n1 419.5, S-H in S 380.5
  formed: C-S in OCS 304.6, C-H in CC(=O)c1ccncn1 456.8